**Computed reaction enthalpies from bond strengths (isolated molecules, 298.15 K, bond dissociation enthalpies in kJ/mol, from a machine-learned potential, ±2 kJ/mol)**

C1=CC2C(=C1)C=CC2C1CCC1 + methane, C → methylcyclobutane, CC1CCC1 + C1=CC2CC=CC2=C1
Broken: C-C in C1=CC2C(=C1)C=CC2C1CCC1 301.0, C-H in methane, C 438.0
Formed: C-C in methylcyclobutane, CC1CCC1 378.5, C-H in C1=CC2CC=CC2=C1 336.2
ΔH = 739.0 - 714.7 = 24.3 kJ/mol

CC(C)(N)CBr + chloromethane, CCl → methane, C + CC(N)(CCl)CBr
Broken: H-C in CC(C)(N)CBr 427.5, C-Cl in chloromethane, CCl 349.7
Formed: H-C in methane, C 438.0, C-Cl in CC(N)(CCl)CBr 358.9
ΔH = 777.2 - 796.9 = -19.7 kJ/mol